# Enthalpies of isomers, calculated (gas phase, 298.15 K, machine-learned potential, ±0.01 eV)

## C7H10N2S

isomer: enthalpy above the lowest of these (eV)
C=C[C@@H](C#N)N/C=C\SC: 0.000
C=C[C@@H](C#N)N/C=C/SC: 0.066

## C15H23F3N2O2Si

C[Si](C)([C@@H]1CCc2cccc(NO)c2CC1)[C@@H](N)OC(F)(F)F: 0.000
C[Si](C)([C@@H]1CCc2cccc(NO)c2CC1)[C@H](N)OC(F)(F)F: 0.014

## C12H11ClO4

COC(=O)C(=O)/C=C/[C@@H](O)c1ccc(Cl)cc1: 0.000
COC(=O)C(=O)/C=C\[C@@H](O)c1ccc(Cl)cc1: 0.029

## C6H10O2S2

C=C(/C=C/SC)S(C)(=O)=O: 0.000
C=C(/C=C\SC)S(C)(=O)=O: 0.010